## Conformers, computed (isolated molecules, atoms numbered as in the SMILES, hydrogens last, ±0.1 kcal/mol)

### C[Si](C)(C)[C@H]1CCC=C[C@H]1CCO

conformer: shape | relative energy (kcal/mol)
1: C1-Si2-C5-C6 71°; C9-C10-C11-C12 -52°; C10-C11-C12-O13 -57°; C11-C12-O13-H35 -177° | 0.00
2: C1-Si2-C5-C6 72°; C9-C10-C11-C12 -51°; C10-C11-C12-O13 -54°; C11-C12-O13-H35 -62° | 0.37
3: C1-Si2-C5-C6 -170°; C9-C10-C11-C12 -54°; C10-C11-C12-O13 -171°; C11-C12-O13-H35 -176° | 0.67
4: C1-Si2-C5-C6 -55°; C9-C10-C11-C12 65°; C10-C11-C12-O13 -68°; C11-C12-O13-H35 51° | 0.85
5: C1-Si2-C5-C6 -178°; C9-C10-C11-C12 64°; C10-C11-C12-O13 -175°; C11-C12-O13-H35 61° | 1.64

### C[Si](C)(C)[C@H]1CCC=C[C@@H]1CCO

1: C1-Si2-C5-C6 39°; C9-C10-C11-C12 164°; C10-C11-C12-O13 -61°; C11-C12-O13-H35 179° | 0.00
2: C1-Si2-C5-C6 40°; C9-C10-C11-C12 53°; C10-C11-C12-O13 56°; C11-C12-O13-H35 178° | 0.34
3: C1-Si2-C5-C6 -79°; C9-C10-C11-C12 171°; C10-C11-C12-O13 -58°; C11-C12-O13-H35 74° | 0.44
4: C1-Si2-C5-C6 -82°; C9-C10-C11-C12 -70°; C10-C11-C12-O13 67°; C11-C12-O13-H35 -49° | 0.58
5: C1-Si2-C5-C6 64°; C9-C10-C11-C12 77°; C10-C11-C12-O13 67°; C11-C12-O13-H35 -176° | 0.76

### O/N=C/c1nonc1N(CCl)C1(Oc2ncc(O)nn2)CCC1

1: H24-O1-N2-C3 -179°; N2-C3-C4-N5 179°; N7-C8-N9-C10 -115°; C8-N9-C10-Cl11 82°; C8-N9-C12-O13 70° | 0.00
2: H24-O1-N2-C3 -177°; N2-C3-C4-N5 177°; N7-C8-N9-C10 -30°; C8-N9-C10-Cl11 -69°; C8-N9-C12-O13 160°; hydrogen bond O1-H···N19 2.07 Å | 3.12
3: H24-O1-N2-C3 -179°; N2-C3-C4-N5 -164°; N7-C8-N9-C10 -139°; C8-N9-C10-Cl11 57°; C8-N9-C12-O13 -85° | 4.98
4: H24-O1-N2-C3 -180°; N2-C3-C4-N5 45°; N7-C8-N9-C10 30°; C8-N9-C10-Cl11 72°; C8-N9-C12-O13 -87° | 5.61
5: H24-O1-N2-C3 179°; N2-C3-C4-N5 156°; N7-C8-N9-C10 -48°; C8-N9-C10-Cl11 -88°; C8-N9-C12-O13 -16° | 7.97

### CCCC(=O)CSC

1: C1-C2-C3-C4 -70°; C2-C3-C4-O5 -19°; C3-C4-C6-S7 -82°; C4-C6-S7-C8 -68° | 0.00
2: C1-C2-C3-C4 -179°; C2-C3-C4-O5 11°; C3-C4-C6-S7 83°; C4-C6-S7-C8 69° | 0.39
3: C1-C2-C3-C4 73°; C2-C3-C4-O5 2°; C3-C4-C6-S7 -83°; C4-C6-S7-C8 -68° | 0.65
4: C1-C2-C3-C4 -180°; C2-C3-C4-O5 95°; C3-C4-C6-S7 -82°; C4-C6-S7-C8 -67° | 1.14
5: C1-C2-C3-C4 -65°; C2-C3-C4-O5 -60°; C3-C4-C6-S7 73°; C4-C6-S7-C8 66° | 1.32

### CC(=O)Oc1ccc(-c2ccco2)[nH]1

1: C1-C2-O4-C5 -180°; C2-O4-C5-C6 -180°; C7-C8-C9-C10 0°; hydrogen bond N14-H···O3 2.05 Å | 0.00
2: C1-C2-O4-C5 180°; C2-O4-C5-C6 180°; C7-C8-C9-C10 -180°; hydrogen bond N14-H···O3 2.03 Å | 0.49
3: C1-C2-O4-C5 180°; C2-O4-C5-C6 0°; C7-C8-C9-C10 0° | 1.34
4: C1-C2-O4-C5 -180°; C2-O4-C5-C6 -1°; C7-C8-C9-C10 -180° | 2.48
5: C1-C2-O4-C5 -1°; C2-O4-C5-C6 86°; C7-C8-C9-C10 -1° | 4.52

### CC(=O)O/N=C\C=O

1: C1-C2-O4-N5 0°; C2-O4-N5-C6 -180°; N5-C6-C7-O8 179° | 0.00
2: C1-C2-O4-N5 -180°; C2-O4-N5-C6 -178°; N5-C6-C7-O8 179° | 0.43